Bond dissociation enthalpy by substituent (calculated, gas phase, 298.15 K, ±0.5 kcal/mol):

| substituent | molecule | product | bond dissociation enthalpy (kcal/mol) |
| --- | --- | --- | --- |
| nitro | CC(CC(N)=O)C[N+](=O)[O-] | C[C](CC(N)=O)C[N+](=O)[O-] + [H] | 97.3 |
| cyano | CC(CC#N)CC(N)=O | C[C](CC#N)CC(N)=O + [H] | 97.9 |
| benzyl | CC(CCc1ccccc1)CC(N)=O | C[C](CCc1ccccc1)CC(N)=O + [H] | 95.6 |
| acetyl | CC(=O)CC(C)CC(N)=O | C[C](CC(C)=O)CC(N)=O + [H] | 96.0 |
| methoxycarbonyl | COC(=O)CC(C)CC(N)=O | COC(=O)C[C](C)CC(N)=O + [H] | 97.4 |